Conformers, calculated (gas phase, atoms numbered as in the SMILES, hydrogens last, ±0.004 eV)

**CC[C@@H](Br)C=O**

conformer	shape	energy above the lowest (eV)
1	C1-C2-C3-Br4 66°; C2-C3-C5-O6 3°	0.000
2	C1-C2-C3-Br4 170°; C2-C3-C5-O6 -5°	0.009
3	C1-C2-C3-Br4 175°; C2-C3-C5-O6 116°	0.009
4	C1-C2-C3-Br4 -59°; C2-C3-C5-O6 15°	0.022
5	C1-C2-C3-Br4 -64°; C2-C3-C5-O6 -125°	0.108

**C=CCN(C)c1nncc2ncccc12**

conformer	shape	energy above the lowest (eV)
1	C1-C2-C3-N4 7°; C2-C3-N4-C5 86°; C3-N4-C6-N7 -127°	0.000
2	C1-C2-C3-N4 -126°; C2-C3-N4-C5 74°; C3-N4-C6-N7 -120°	0.046
3	C1-C2-C3-N4 -126°; C2-C3-N4-C5 66°; C3-N4-C6-N7 -15°	0.062
4	C1-C2-C3-N4 -122°; C2-C3-N4-C5 59°; C3-N4-C6-N7 118°	0.074
5	C1-C2-C3-N4 117°; C2-C3-N4-C5 72°; C3-N4-C6-N7 118°	0.093

**C[C@@]1([N+](=O)[O-])CCC[C@@H](F)C1**

conformer	shape	energy above the lowest (eV)
1	C1-C2-N3-O4 79°; C1 on C2 equatorial; N3 on C2 axial; F10 on C9 equatorial	0.000
2	C1-C2-N3-O4 77°; C1 on C2 axial; N3 on C2 equatorial; F10 on C9 axial	0.046
3	C1-C2-N3-O4 -177°; C1 on C2 axial; N3 on C2 equatorial; F10 on C9 axial	0.050
4	C1-C2-N3-O4 88°	0.187
5	C1-C2-N3-O4 -155°	0.215